Calculated conformers (gas phase, atoms numbered as in the SMILES, hydrogens last, from a machine-learned potential, ±0.4 kJ/mol)

N#CC[C@@H]1O[C@@H]1CC(=O)O

conformer: shape, ΔE (kJ/mol)
- 1: C2-C3-C4-O5 -83°; O5-C6-C7-C8 -144°; C6-C7-C8-O9 20°; C7-C8-O10-H17 -178°, 0.00
- 2: C2-C3-C4-O5 151°; O5-C6-C7-C8 90°; C6-C7-C8-O9 18°; C7-C8-O10-H17 -178°, 0.23
- 3: C2-C3-C4-O5 151°; O5-C6-C7-C8 -167°; C6-C7-C8-O9 -16°; C7-C8-O10-H17 180°, 1.07
- 4: C2-C3-C4-O5 165°; O5-C6-C7-C8 -134°; C6-C7-C8-O9 130°; C7-C8-O10-H17 176°, 2.10
- 5: C2-C3-C4-O5 150°; O5-C6-C7-C8 72°; C6-C7-C8-O9 -135°; C7-C8-O10-H17 180°, 2.86

17
N#CC[C@@H]1O[C@@H]1CC(=O)O conformer 1, 0.00 kJ/mol
N 1.56 -3.64 -1.45
C 1.29 -2.58 -1.08
C 0.95 -1.25 -0.58
C -0.09 -1.32 0.51
O -1.46 -1.42 0.12
C -1.02 -0.23 0.78
C -1.07 1.04 -0.03
C 0.08 1.96 0.30
O 1.11 1.63 0.83
O -0.17 3.22 -0.10
H 0.59 -0.65 -1.42
H 1.85 -0.77 -0.19
H 0.18 -1.96 1.34
H -1.38 -0.14 1.80
H -2.00 1.57 0.13
H -1.02 0.81 -1.09
H 0.62 3.74 0.11

17
N#CC[C@@H]1O[C@@H]1CC(=O)O conformer 2, 0.23 kJ/mol
N 0.87 -3.48 -0.22
C -0.04 -2.76 -0.23
C -1.15 -1.82 -0.21
C -1.02 -0.86 0.95
O -1.60 0.43 0.76
C -0.18 0.33 0.90
C 0.65 0.69 -0.30
C 1.00 2.16 -0.30
O 0.96 2.89 0.65
O 1.41 2.56 -1.52
H -1.17 -1.27 -1.15
H -2.09 -2.37 -0.14
H -1.22 -1.30 1.92
H 0.19 0.73 1.84
H 0.14 0.45 -1.23
H 1.59 0.13 -0.29
H 1.65 3.49 -1.43

17
N#CC[C@@H]1O[C@@H]1CC(=O)O conformer 3, 1.07 kJ/mol
N -0.08 -2.24 -2.05
C -0.34 -1.12 -1.96
C -0.66 0.31 -1.82
C -1.43 0.57 -0.55
O -1.24 1.87 0.01
C -0.78 0.73 0.75
C 0.71 0.62 0.95
C 1.07 -0.76 1.45
O 0.30 -1.56 1.90
O 2.39 -0.98 1.33
H -1.24 0.63 -2.68
H 0.27 0.88 -1.83
H -2.45 0.23 -0.55
H -1.37 0.51 1.63
H 1.03 1.34 1.71
H 1.27 0.84 0.05
H 2.55 -1.88 1.66

17
N#CC[C@@H]1O[C@@H]1CC(=O)O conformer 4, 2.10 kJ/mol
N 1.60 -2.56 -0.58
C 0.75 -2.11 0.06
C -0.29 -1.47 0.87
C 0.23 -0.18 1.45
O -0.75 0.71 1.99
C -0.01 1.12 0.83
C -0.81 1.27 -0.45
C -0.13 0.62 -1.63
O -0.66 -0.14 -2.39
O 1.16 0.98 -1.71
H -1.17 -1.30 0.25
H -0.58 -2.15 1.67
H 1.12 -0.29 2.07
H 0.72 1.89 1.02
H -0.95 2.33 -0.67
H -1.79 0.82 -0.33
H 1.54 0.48 -2.45

N#CC[C@@H]1O[C@H]1CC(=O)O

- 1: C2-C3-C4-O5 162°; O5-C6-C7-C8 -85°; C6-C7-C8-O9 -18°; C7-C8-O10-H17 178°, 0.00
- 2: C2-C3-C4-O5 168°; O5-C6-C7-C8 168°; C6-C7-C8-O9 8°; C7-C8-O10-H17 -179°, 1.48
- 3: C2-C3-C4-O5 161°; O5-C6-C7-C8 36°; C6-C7-C8-O9 64°; C7-C8-O10-H17 179°, 2.97
- 4: C2-C3-C4-O5 162°; O5-C6-C7-C8 -74°; C6-C7-C8-O9 139°; C7-C8-O10-H17 -179°, 2.98
- 5: C2-C3-C4-O5 161°; O5-C6-C7-C8 157°; C6-C7-C8-O9 -135°; C7-C8-O10-H17 -179°, 3.31

17
N#CC[C@@H]1O[C@H]1CC(=O)O conformer 1, 0.00 kJ/mol
N -1.80 -3.67 -0.03
C -1.63 -2.72 -0.68
C -1.41 -1.51 -1.46
C -1.13 -0.33 -0.55
O -0.52 0.78 -1.19
C 0.24 0.05 -0.22
C 0.55 0.78 1.05
C 1.78 1.63 0.91
O 2.62 1.51 0.05
O 1.86 2.55 1.89
H -2.29 -1.31 -2.07
H -0.56 -1.65 -2.13
H -1.92 -0.08 0.14
H 1.05 -0.53 -0.65
H 0.74 0.07 1.86
H -0.29 1.40 1.35
H 2.69 3.03 1.74

17
N#CC[C@@H]1O[C@H]1CC(=O)O conformer 2, 1.48 kJ/mol
N 1.60 2.86 1.65
C 1.63 2.31 0.63
C 1.68 1.58 -0.63
C 1.19 0.16 -0.46
O 0.95 -0.53 -1.68
C -0.17 -0.22 -0.84
C -0.85 -1.40 -0.23
C -1.81 -0.97 0.85
O -2.12 0.16 1.10
O -2.30 -2.03 1.52
H 2.71 1.57 -0.99
H 1.07 2.09 -1.37
H 1.70 -0.42 0.30
H -0.82 0.56 -1.23
H -0.13 -2.10 0.19
H -1.42 -1.95 -0.98
H -2.91 -1.68 2.18

17
N#CC[C@@H]1O[C@H]1CC(=O)O conformer 3, 2.97 kJ/mol
N 2.21 2.99 1.30
C 1.14 2.69 0.98
C -0.20 2.26 0.59
C -0.17 0.91 -0.08
O -1.43 0.24 -0.12
C -0.39 -0.30 0.70
C 0.13 -1.67 0.31
C 0.15 -1.85 -1.19
O 0.83 -1.22 -1.95
O -0.68 -2.83 -1.58
H -0.62 3.00 -0.09
H -0.84 2.22 1.47
H 0.40 0.84 -1.00
H -0.56 -0.18 1.76
H -0.50 -2.43 0.76
H 1.14 -1.78 0.68
H -0.61 -2.87 -2.55

17
N#CC[C@@H]1O[C@H]1CC(=O)O conformer 4, 2.98 kJ/mol
N -0.21 -1.27 3.85
C 0.27 -0.48 3.15
C 0.86 0.49 2.23
C 0.94 -0.07 0.84
O 1.11 0.91 -0.19
C -0.12 0.17 -0.13
C -0.37 -0.77 -1.27
C -0.74 -0.06 -2.55
O -0.34 -0.35 -3.64
O -1.62 0.94 -2.33
H 1.86 0.75 2.59
H 0.26 1.40 2.23
H 1.55 -0.96 0.72
H -0.97 0.77 0.18
H -1.19 -1.44 -1.02
H 0.52 -1.37 -1.47
H -1.81 1.33 -3.19